# Enthalpies of homolysis (computed, isolated molecules, 298.15 K, ±0.5 kcal/mol)

## C=Cc1ccnc(OC)n1

| bond | radicals formed | enthalpy of homolysis (kcal/mol) |
| --- | --- | --- |
| C-H | C=Cc1[c]cnc(OC)n1 + [H] | 115.7 |
| C-C | [CH]=C + COc1n[c]ccn1 | 112.3 |
| C-H | [CH]=Cc1ccnc(OC)n1 + [H] | 111.6 |
| C-H | C=[C]c1ccnc(OC)n1 + [H] | 111.2 |
| C-O | C=Cc1ccn[c]n1 + C[O] | 107.3 |
| C-H | C=Cc1c[c]nc(OC)n1 + [H] | 106.6 |
| C-H | [CH2]Oc1nccc(C=C)n1 + [H] | 98.7 |
| C-O | C=Cc1ccnc([O])n1 + [CH3] | 80.6 |

## N#Cc1ccc(C(O)CCN)cc1

| bond | radicals formed | enthalpy of homolysis (kcal/mol) |
| --- | --- | --- |
| C-C | [C]#N + NCCC(O)c1cc[c]cc1 | 134.8 |
| C-H | N#Cc1[c]cc(C(O)CCN)cc1 + [H] | 114.3 |
| C-H | N#Cc1c[c]c(C(O)CCN)cc1 + [H] | 112.7 |
| O-H | N#Cc1ccc(C([O])CCN)cc1 + [H] | 108.5 |
| C-H | N#Cc1ccc(C(O)[CH]CN)cc1 + [H] | 101.5 |
| N-H | N#Cc1ccc(C(O)CC[NH])cc1 + [H] | 100.8 |
| C-C | N#Cc1cc[c]cc1 + NCC[CH]O | 99.1 |
| C-H | N#Cc1ccc(C(O)C[CH]N)cc1 + [H] | 92.9 |
| C-N | [CH2]CC(O)c1ccc(C#N)cc1 + [NH2] | 89.3 |
| C-C | [CH2]C(O)c1ccc(C#N)cc1 + [CH2]N | 87.3 |
| C-O | N#Cc1ccc([CH]CCN)cc1 + [OH] | 86.2 |
| C-H | N#Cc1ccc([C](O)CCN)cc1 + [H] | 79.2 |
| C-C | N#Cc1ccc([CH]O)cc1 + [CH2]CN | 77.5 |

## CS(=O)(=O)CN=CCC#N

| bond | radicals formed | enthalpy of homolysis (kcal/mol) |
| --- | --- | --- |
| C-C | [CH2]C=NCS(C)(=O)=O + [C]#N | 106.7 |
| C-H | [CH2]S(=O)(=O)CN=CCC#N + [H] | 104.7 |
| C-H | CS(=O)(=O)CN=[C]CC#N + [H] | 99.7 |
| C-H | CS(=O)(=O)[CH]N=CCC#N + [H] | 91.6 |
| C-H | CS(=O)(=O)CN=C[CH]C#N + [H] | 84.9 |
| C-C | [CH]=NCS(C)(=O)=O + [CH2]C#N | 83.8 |
| C-N | [CH2]S(C)(=O)=O + [N]=CCC#N | 78.9 |
| C-S | [CH3] + N#CCC=NC[S](=O)=O | 73.3 |
| C-S | C[S](=O)=O + [CH2]N=CCC#N | 59.0 |